## Bond dissociation enthalpies (computed, isolated molecules, 298.15 K, machine-learned potential, ±0.6 kcal/mol)

### CS(=O)(=O)c1ccc2c(S)c[nH]c2c1

bond,radicals formed,bond dissociation enthalpy (kcal/mol)
C-S,[CH3] + O=[S](=O)c1ccc2c(S)c[nH]c2c1,71.7
C-S,C[S](=O)=O + Sc1c[nH]c2c[c]ccc12,84.6
C-S,CS(=O)(=O)c1ccc2[c]c[nH]c2c1 + [SH],95.4
C-H,[CH2]S(=O)(=O)c1ccc2c(S)c[nH]c2c1 + [H],104.1
C-H,CS(=O)(=O)c1[c]cc2c(S)c[nH]c2c1 + [H],114.6
C-H,CS(=O)(=O)c1c[c]c2c(S)c[nH]c2c1 + [H],114.5
S-H,CS(=O)(=O)c1ccc2c([S])c[nH]c2c1 + [H],75.8
C-H,CS(=O)(=O)c1ccc2c(S)[c][nH]c2c1 + [H],120.3
N-H,CS(=O)(=O)c1ccc2c(c1)[N]C=C2S + [H],88.5
C-H,CS(=O)(=O)c1[c]c2[nH]cc(S)c2cc1 + [H],115.6

### CS(=O)(=O)c1ccc2c([N+](=O)[O-])c[nH]c2c1

bond,radicals formed,bond dissociation enthalpy (kcal/mol)
C-S,[CH3] + O=[N+]([O-])c1c[nH]c2cc([S](=O)=O)ccc12,72.0
C-S,C[S](=O)=O + O=[N+]([O-])c1c[nH]c2c[c]ccc12,83.6
C-H,[CH2]S(=O)(=O)c1ccc2c([N+](=O)[O-])c[nH]c2c1 + [H],104.2
C-H,CS(=O)(=O)c1[c]cc2c([N+](=O)[O-])c[nH]c2c1 + [H],114.7
C-H,CS(=O)(=O)c1c[c]c2c([N+](=O)[O-])c[nH]c2c1 + [H],115.6
C-H,CS(=O)(=O)c1ccc2c([N+](=O)[O-])[c][nH]c2c1 + [H],122.2
N-H,CS(=O)(=O)c1ccc2c(c1)[N]C=C2[N+](=O)[O-] + [H],98.0
C-H,CS(=O)(=O)c1[c]c2[nH]cc([N+](=O)[O-])c2cc1 + [H],116.1
C-N,CS(=O)(=O)c1ccc2[c]c[nH]c2c1 + O=[N+][O-],79.9

### CS(=O)(=O)c1ccc2cc[nH]c2c1

bond,radicals formed,bond dissociation enthalpy (kcal/mol)
C-S,[CH3] + O=[S](=O)c1ccc2cc[nH]c2c1,71.5
C-S,C[S](=O)=O + [c]1ccc2cc[nH]c2c1,85.0
C-H,[CH2]S(=O)(=O)c1ccc2cc[nH]c2c1 + [H],104.0
C-H,CS(=O)(=O)c1[c]cc2cc[nH]c2c1 + [H],114.6
C-H,CS(=O)(=O)c1c[c]c2cc[nH]c2c1 + [H],113.5
C-H,CS(=O)(=O)c1ccc2[c]c[nH]c2c1 + [H],120.3
C-H,CS(=O)(=O)c1ccc2c[c][nH]c2c1 + [H],119.4
N-H,CS(=O)(=O)c1ccc2c(c1)[N]C=C2 + [H],94.9
C-H,CS(=O)(=O)c1[c]c2[nH]ccc2cc1 + [H],115.5

### CSc1c[nH]c2cc(-c3ccccc3)ccc12

bond,radicals formed,bond dissociation enthalpy (kcal/mol)
C-S,[CH3] + [S]c1c[nH]c2cc(-c3ccccc3)ccc12,61.6
C-S,C[S] + [c]1c[nH]c2cc(-c3ccccc3)ccc12,94.1
C-C,CSc1c[nH]c2c[c]ccc12 + [c]1ccccc1,118.3
C-H,[CH2]Sc1c[nH]c2cc(-c3ccccc3)ccc12 + [H],94.4
C-H,CSc1[c][nH]c2cc(-c3ccccc3)ccc12 + [H],116.7
N-H,CSC1=C[N]c2cc(-c3ccccc3)ccc21 + [H],85.0
C-H,CSc1c[nH]c2[c]c(-c3ccccc3)ccc12 + [H],113.4
C-H,CSc1c[nH]c2cc(-c3[c]cccc3)ccc12 + [H],112.3
C-H,CSc1c[nH]c2cc(-c3c[c]ccc3)ccc12 + [H],112.5
C-H,CSc1c[nH]c2cc(-c3cc[c]cc3)ccc12 + [H],112.9
C-H,CSc1c[nH]c2cc(-c3ccccc3)[c]cc12 + [H],112.8
C-H,CSc1c[nH]c2cc(-c3ccccc3)c[c]c12 + [H],113.6